**Calculated reaction energies (gas phase, 298.15 K, machine-learned potential, ±3 kJ/mol)**

reaction	type	ΔH (kJ/mol)
CC=Cc1cccc(SC)c1 + CS(C)(=O)=O ⇌ CSc1cccc(C=CCS(C)(=O)=O)c1 + C	reverse of the exchange of groups with methane	-16
C=CCS(C)(=O)=O + CSc1cccc(C)c1 ⇌ CSc1cccc(C=CCS(C)(=O)=O)c1 + C	reverse of the exchange of groups with methane	-36
COCC(CC(O)O)S(C)=O ⇌ COCC(CC=O)S(C)=O + O	reverse of the hydration of the carbonyl group	38
CS(=O)C(CC=O)COCCl + Cl ⇌ COCC(CC=O)S(C)=O + ClCl	reverse of the chlorination of a saturated carbon	135
CCc1cnc(F)nc1Cl + Cl ⇌ CCc1cnc(F)nc1 + ClCl	reverse of the chlorination of the aromatic ring	129
Fc1ncc(CCCl)cn1 + Cl ⇌ CCc1cnc(F)nc1 + ClCl	reverse of the chlorination of a saturated carbon	117
CC(=O)OCO + CS ⇌ O=C(CS)OCO + C	reverse of the exchange of groups with methane	-2
O=COC(=O)CS + [H][H] ⇌ O=C(CS)OCO	reverse of the loss of hydrogen from the alcohol	-63